Isomers (computed, gas phase, 298.15 K, ±1 kJ/mol)

C9H23N3O2SSi:

isomer: ΔH relative to the lowest isomer listed (kJ/mol)
CN[C@@]1(OC)[C@@H]([Si](C)(C)C)CO[C@]1(S)NN: 1.0
CN[C@@]1(OC)[C@H]([Si](C)(C)C)CO[C@@]1(S)NN: 0.0
CN[C@@]1(OC)[C@@H]([Si](C)(C)C)CO[C@@]1(S)NN: 7.1
CN[C@@]1(OC)[C@H]([Si](C)(C)C)CO[C@]1(S)NN: 6.1

C9H10N2O2:

N#C[C@@H]1C(=O)NC(=O)[C@@H]1C1CCC1: 1.5
N#C[C@@H]1C(=O)NC(=O)[C@H]1C1CCC1: 0.0

C13H13NO4:

COC(=O)/C(=C/c1ccc([N+](=O)[O-])cc1)C1CC1: 0.0
COC(=O)/C(=C\c1ccc([N+](=O)[O-])cc1)C1CC1: 8.7

C8H19NO2:

CC(C)(C)C[C@@H](O)[C@H](O)CN: 0.0
CC(C)(C)C[C@@H](O)[C@@H](O)CN: 1.1